## Calculated electron affinities of radicals (gas phase, 298.15 K, from a machine-learned potential, ±2 kJ/mol)

radical	anion	electron affinity (kJ/mol)
[O]N=Cc1ncnnc1[N+](=O)[O-]	O=[N+]([O-])c1nncnc1C=N[O-]	307